# Reaction thermochemistry, computed (gas phase, 298.15 K, from a machine-learned potential, ±0.7 kcal/mol)

reaction	heat of reaction (kcal/mol)	ΔG (kcal/mol)	log10 K
C=CCC(Br)CCc1ccco1 + 1,3-butadiene (C=CC=C) ⇌ BrC(CCc1ccco1)CC1CC=CCC1	-39.0	-23.6	17.3
CC(=O)OC=CC(O)Br + hydrogen chloride (Cl) ⇌ CC(=O)OC(Cl)CC(O)Br	-16.5	-5.4	4.0